## Calculated isomers (gas phase, 298.15 K)

### C8H11FOS (±2 kJ/mol)

isomer                     relative enthalpy (kJ/mol)
OC[C@@H](CF)Cc1cccs1       0.0
COCC[C@@H](F)c1cccs1       34.5
C[S@@](=O)/C=C/C=C/C=C/CF  184.3

### C4H8N2O2 (±1.5 kJ/mol)

isomer                     relative enthalpy (kJ/mol)
CC(=O)NCC(N)=O             0.0
N=C(N)CCC(=O)O             31.9
CNC(=O)NCC=O               84.8
NCNC(=O)CC=O               97.9
COC(=O)C/N=C\N             124.4
CO/C=N/C(=O)CN             161.4
CC(=O)N/C(C)=N\O           182.8
CO[C@@H]1N[C@H]1C(N)=O     197.1
CC(=O)C/C(N)=N/O           215.5
C=NOC(=O)CCN               270.1
CC(=O)CN(C)N=O             324.0
C=C[C@@H](N)C[N+](=O)[O-]  425.7

### C4H8N2O2S (±0.8 kJ/mol)

isomer                          relative enthalpy (kJ/mol)
C[S@@](=O)[N@@]1C[C@@H]1C(N)=O  0.0
C[S@@](=O)[N@]1C[C@H]1C(N)=O    0.3
C[S@@](=O)[N@]1C[C@@H]1C(N)=O   13.3
C[S@@](=O)[N@@]1C[C@H]1C(N)=O   15.6

### C9H20NO4PS (±1.1 kJ/mol)

isomer                                relative enthalpy (kJ/mol)
CC[C@@]1(S(=O)(=O)N[P@@](C)COC)CCCO1  0.0
CC[C@@]1(S(=O)(=O)N[P@](C)COC)CCCO1   2.6

### C8H17O5P (±1 kJ/mol)

isomer                             relative enthalpy (kJ/mol)
CC[C@@H]1CO[C@H](OP(=O)(OC)OC)C1   0.0
CC[C@@H]1CO[C@@H](OP(=O)(OC)OC)C1  0.2

### C14H11N9O (±1.4 kJ/mol)

isomer                                      relative enthalpy (kJ/mol)
C(=C\c1cc2nc[nH]c2nn1)/c1cc(CCc2ncno2)nnn1  0.0
C(=C/c1cc2nc[nH]c2nn1)/c1cc(CCc2ncno2)nnn1  3.3

### C6H11NO3 (±1.9 kJ/mol)

isomer                relative enthalpy (kJ/mol)
CCCC(=O)NCC(=O)O      0.0
CCC(=O)NCOC(C)=O      16.0
CCNC(=O)CC(=O)OC      38.8
CCC(=O)NCC(=O)OC      42.1
CC(=O)CNC(=O)CCO      65.7
COC(=O)CN(C)C(C)=O    71.3
COCNC(=O)CC(C)=O      109.7
COCC(=O)NCC(C)=O      119.9
O=C(CCO)/N=C/CCO      160.9
O=C(CCO)NC[C@@H]1CO1  192.5
COC/C=N\C(=O)CCO      217.1
COCC(=O)/N=C/CCO      221.0

### C16H23N7S (±1.4 kJ/mol)

isomer                                                   relative enthalpy (kJ/mol)
C[C@@H](c1nc(NCc2ccnnn2)ns1)[C@@H]1CC[C@H]2NCC[C@H]2C1   0.0
C[C@@H](c1nc(NCc2ccnnn2)ns1)[C@@H]1CC[C@H]2NCC[C@@H]2C1  2.0
C[C@@H](c1nc(NCc2ccnnn2)ns1)[C@H]1CC[C@@H]2NCC[C@@H]2C1  5.7
C[C@@H](c1nc(NCc2ccnnn2)ns1)[C@@H]1CC[C@@H]2NCC[C@H]2C1  12.7